Effects of one substituent, computed (gas phase, 298.15 K, ±2 kJ/mol)

Hydrogenation of the C=O bond with [H][H]

| substituent | molecule | product | reaction enthalpy (kJ/mol) |
| --- | --- | --- | --- |
| carboxy | O=C(O)CCC(=O)C(=O)O | O=C(O)CCC(O)C(=O)O | -80.3 |
| H | O=CCCC(=O)O | O=C(O)CCCO | -70.8 |
| 2-hydroxyethyl | O=C(O)CCC(=O)CCO | O=C(O)CCC(O)CCO | -56.8 |
| benzyl | O=C(O)CCC(=O)Cc1ccccc1 | O=C(O)CCC(O)Cc1ccccc1 | -54.3 |
| 4-chlorophenyl | O=C(O)CCC(=O)c1ccc(Cl)cc1 | O=C(O)CCC(O)c1ccc(Cl)cc1 | -53.4 |

Proton affinity

| substituent | molecule | product | proton affinity (kJ/mol) |
| --- | --- | --- | --- |
| hydroxymethyl | O=CN(CCO)CC1CO1 | OCCN(C=[OH+])CC1CO1 | 907.6 |
| H | CN(C=O)CC1CO1 | CN(C=[OH+])CC1CO1 | 908.0 |
| 2-thienyl | O=CN(Cc1cccs1)CC1CO1 | [OH+]=CN(Cc1cccs1)CC1CO1 | 919.6 |
| cyclopropyl | O=CN(CC1CC1)CC1CO1 | [OH+]=CN(CC1CC1)CC1CO1 | 920.9 |
| benzyl | O=CN(CCc1ccccc1)CC1CO1 | [OH+]=CN(CCc1ccccc1)CC1CO1 | 930.3 |